# Conformers of N[C@H](O)CC1CC1, calculated (isolated molecules, atoms numbered as in the SMILES, hydrogens last, machine-learned potential, ±0.4 kJ/mol)

conformer: shape | relative energy (kJ/mol)
1: H8-N1-C2-O3 59°; N1-C2-O3-H11 -169°; N1-C2-C4-C5 -178°; C2-C4-C5-C6 -158° | 0.0
2: H8-N1-C2-O3 169°; N1-C2-O3-H11 -44°; N1-C2-C4-C5 -66°; C2-C4-C5-C6 92° | 2.5
3: H8-N1-C2-O3 77°; N1-C2-O3-H11 41°; N1-C2-C4-C5 -64°; C2-C4-C5-C6 -151° | 3.6
4: H8-N1-C2-O3 -163°; N1-C2-O3-H11 42°; N1-C2-C4-C5 -178°; C2-C4-C5-C6 84° | 3.8
5: H8-N1-C2-O3 -49°; N1-C2-O3-H11 -66°; N1-C2-C4-C5 -174°; C2-C4-C5-C6 85° | 4.0